## Geometry, computed (isolated molecules, Å, at the energy minimum)

27
C10H16O
H -0.62 2.33 -1.40
C -3.22 1.30 1.09
H 3.30 -4.03 0.23
C 1.84 -2.51 0.11
H 1.56 1.43 -1.78
H -2.88 0.97 -1.04
C 2.82 -3.28 -0.37
H 1.53 -2.65 1.14
H 1.37 0.05 0.89
C -0.25 1.55 -0.73
H 3.16 -3.17 -1.40
H -4.20 1.74 0.94
C 1.62 -0.04 -0.17
H -1.60 2.58 2.05
H -2.67 -0.54 -0.14
O 3.03 0.12 -0.34
H -0.73 0.47 1.06
C -1.20 1.14 0.34
H 0.09 -1.48 -0.56
C 1.17 -1.42 -0.67
H 1.41 -1.50 -1.73
C 0.97 1.06 -0.95
H -3.24 0.68 1.99
H -2.15 3.10 0.44
C -2.57 0.55 -0.09
H 3.45 -0.68 -0.02
C -1.99 2.23 1.09
SMILES: C=CC[C@@H](O)/C=C\C1CCC1